## Bond dissociation enthalpies, calculated (isolated molecules, 298.15 K, some bonds left out, from a machine-learned potential, ±3 kJ/mol)

### CNc1c(C)nsc1NC(=O)c1cc(Cl)cc(NN)c1OC

| bond | radicals formed | bond dissociation enthalpy (kJ/mol) |
| --- | --- | --- |
| C-N | [CH3] + COc1c(NN)cc(Cl)cc1C(=O)Nc1snc(C)c1[NH] | 265 |
| C-N | C[NH] + COc1c(NN)cc(Cl)cc1C(=O)Nc1[c]c(C)ns1 | 425 |
| C-C | CNc1[c]nsc1NC(=O)c1cc(Cl)cc(NN)c1OC + [CH3] | 429 |
| C-N | CNc1[c]snc1C + COc1c(NN)cc(Cl)cc1C([NH])=O | 486 |
| C-N | CNc1c(C)nsc1[NH] + COc1c([C]=O)cc(Cl)cc1NN | 324 |
| C-C | CNc1c(C)nsc1N[C]=O + COc1[c]cc(Cl)cc1NN | 435 |
| C-Cl | CNc1c(C)nsc1NC(=O)c1c[c]cc(NN)c1OC + [Cl] | 405 |
| C-N | CNc1c(C)nsc1NC(=O)c1cc(Cl)c[c]c1OC + [NH]N | 348 |
| N-N | CNc1c(C)nsc1NC(=O)c1cc(Cl)cc([NH])c1OC + [NH2] | 233 |
| C-O | CNc1c(C)nsc1NC(=O)c1[c]c(NN)cc(Cl)c1 + C[O] | 426 |
| C-O | CNc1c(C)nsc1NC(=O)c1cc(Cl)cc(NN)c1[O] + [CH3] | 209 |
| C-H | [CH2]Nc1c(C)nsc1NC(=O)c1cc(Cl)cc(NN)c1OC + [H] | 387 |
| N-H | C[N]c1c(C)nsc1NC(=O)c1cc(Cl)cc(NN)c1OC + [H] | 347 |
| C-H | [CH2]c1nsc(NC(=O)c2cc(Cl)cc(NN)c2OC)c1NC + [H] | 382 |
| N-H | CNc1c(C)nsc1[N]C(=O)c1cc(Cl)cc(NN)c1OC + [H] | 356 |
| C-H | CNc1c(C)nsc1NC(=O)c1[c]c(Cl)cc(NN)c1OC + [H] | 492 |
| C-H | CNc1c(C)nsc1NC(=O)c1cc(Cl)[c]c(NN)c1OC + [H] | 480 |
| N-H | CNc1c(C)nsc1NC(=O)c1cc(Cl)cc([N]N)c1OC + [H] | 325 |
| N-H | CNc1c(C)nsc1NC(=O)c1cc(Cl)cc(N[NH])c1OC + [H] | 340 |
| C-H | [CH2]Oc1c(NN)cc(Cl)cc1C(=O)Nc1snc(C)c1NC + [H] | 416 |

### CNc1c(CSC2CCCCOC2)cccc1NO

| bond | radicals formed | bond dissociation enthalpy (kJ/mol) |
| --- | --- | --- |
| C-N | [CH3] + [NH]c1c(CSC2CCCCOC2)cccc1NO | 282 |
| C-N | C[NH] + ONc1[c]c(CSC2CCCCOC2)ccc1 | 423 |
| C-C | CNc1[c]cccc1NO + [CH2]SC1CCCCOC1 | 403 |
| C-S | [CH2]c1cccc(NO)c1NC + [S]C1CCCCOC1 | 270 |
| C-S | CNc1c(C[S])cccc1NO + [CH]1CCCCOC1 | 304 |
| C-N | CNc1[c]cccc1CSC1CCCCOC1 + [NH]O | 351 |
| N-O | CNc1c([NH])cccc1CSC1CCCCOC1 + [OH] | 205 |
| C-H | [CH2]Nc1c(CSC2CCCCOC2)cccc1NO + [H] | 389 |
| N-H | C[N]c1c(CSC2CCCCOC2)cccc1NO + [H] | 378 |
| C-H | CNc1c([CH]SC2CCCCOC2)cccc1NO + [H] | 372 |
| C-H | CNc1c(CS[C]2CCCCOC2)cccc1NO + [H] | 381 |
| C-H | CNc1c(CSC2[CH]CCCOC2)cccc1NO + [H] | 404 |
| C-H | CNc1c(CSC2C[CH]CCOC2)cccc1NO + [H] | 409 |
| C-H | CNc1c(CSC2CC[CH]COC2)cccc1NO + [H] | 404 |
| C-H | CNc1c(CSC2CCC[CH]OC2)cccc1NO + [H] | 402 |
| C-H | CNc1c(CSC2[CH]OCCCC2)cccc1NO + [H] | 401 |
| C-H | CNc1c(CSC2CCCCOC2)[c]ccc1NO + [H] | 474 |
| C-H | CNc1c(CSC2CCCCOC2)c[c]cc1NO + [H] | 471 |
| C-H | CNc1c(NO)[c]ccc1CSC1CCCCOC1 + [H] | 477 |
| N-H | CNc1c(CSC2CCCCOC2)cccc1[N]O + [H] | 320 |
| O-H | CNc1c(CSC2CCCCOC2)cccc1N[O] + [H] | 298 |

### CNc1c(Cl)cc2cc3ncncc3cc2c1C(N)=O

| bond | radicals formed | bond dissociation enthalpy (kJ/mol) |
| --- | --- | --- |
| C-N | [CH3] + [NH]c1c(Cl)cc2cc3ncncc3cc2c1C(N)=O | 278 |
| C-N | C[NH] + NC(=O)c1[c]c(Cl)cc2cc3ncncc3cc12 | 419 |
| C-Cl | CNc1[c]cc2cc3ncncc3cc2c1C(N)=O + [Cl] | 385 |
| C-C | CNc1[c]c2cc3cncnc3cc2cc1Cl + N[C]=O | 404 |
| C-N | CNc1c(Cl)cc2cc3ncncc3cc2c1[C]=O + [NH2] | 395 |
| C-H | [CH2]Nc1c(Cl)cc2cc3ncncc3cc2c1C(N)=O + [H] | 384 |
| N-H | C[N]c1c(Cl)cc2cc3ncncc3cc2c1C(N)=O + [H] | 382 |
| C-H | CNc1c(Cl)[c]c2cc3ncncc3cc2c1C(N)=O + [H] | 480 |
| C-H | CNc1c(Cl)cc2[c]c3ncncc3cc2c1C(N)=O + [H] | 484 |
| C-H | CNc1c(Cl)cc2cc3n[c]ncc3cc2c1C(N)=O + [H] | 454 |
| C-H | CNc1c(Cl)cc2cc3ncn[c]c3cc2c1C(N)=O + [H] | 441 |
| C-H | CNc1c(Cl)cc2cc3ncncc3[c]c2c1C(N)=O + [H] | 474 |
| N-H | CNc1c(Cl)cc2cc3ncncc3cc2c1C([NH])=O + [H] | 465 |

### CNc1c(F)coc1F

| bond | radicals formed | bond dissociation enthalpy (kJ/mol) |
| --- | --- | --- |
| C-N | [CH3] + [NH]c1c(F)coc1F | 284 |
| C-N | C[NH] + Fc1[c]c(F)oc1 | 439 |
| C-F | CNc1[c]coc1F + [F] | 530 |
| C-F | CNc1[c]occ1F + [F] | 533 |
| C-H | [CH2]Nc1c(F)coc1F + [H] | 389 |
| N-H | C[N]c1c(F)coc1F + [H] | 356 |
| C-H | CNc1c(F)[c]oc1F + [H] | 511 |

### CNc1c(F)n[nH]c1N(C)c1ccc2c(c1)CCC2

| bond | radicals formed | bond dissociation enthalpy (kJ/mol) |
| --- | --- | --- |
| C-N | [CH3] + CN(c1ccc2c(c1)CCC2)c1[nH]nc(F)c1[NH] | 270 |
| C-N | C[NH] + CN(c1ccc2c(c1)CCC2)c1[c]c(F)n[nH]1 | 438 |
| C-F | CNc1[c]n[nH]c1N(C)c1ccc2c(c1)CCC2 + [F] | 541 |
| C-N | CNc1[c][nH]nc1F + C[N]c1ccc2c(c1)CCC2 | 371 |
| C-N | CNc1c(F)n[nH]c1[N]c1ccc2c(c1)CCC2 + [CH3] | 242 |
| C-N | C[N]c1[nH]nc(F)c1NC + [c]1ccc2c(c1)CCC2 | 321 |
| C-H | [CH2]Nc1c(F)n[nH]c1N(C)c1ccc2c(c1)CCC2 + [H] | 389 |
| N-H | C[N]c1c(F)n[nH]c1N(C)c1ccc2c(c1)CCC2 + [H] | 345 |
| N-H | CNC1=C(N(C)c2ccc3c(c2)CCC3)[N]N=C1F + [H] | 350 |
| C-H | [CH2]N(c1ccc2c(c1)CCC2)c1[nH]nc(F)c1NC + [H] | 386 |
| C-H | CNc1c(F)n[nH]c1N(C)c1[c]cc2c(c1)CCC2 + [H] | 471 |
| C-H | CNc1c(F)n[nH]c1N(C)c1c[c]c2c(c1)CCC2 + [H] | 470 |
| C-H | CNc1c(F)n[nH]c1N(C)c1[c]c2c(cc1)CCC2 + [H] | 470 |
| C-H | CNc1c(F)n[nH]c1N(C)c1ccc2c(c1)[CH]CC2 + [H] | 363 |
| C-H | CNc1c(F)n[nH]c1N(C)c1ccc2c(c1)C[CH]C2 + [H] | 406 |
| C-H | CNc1c(F)n[nH]c1N(C)c1ccc2c(c1)CC[CH]2 + [H] | 362 |

### CNc1c([N+](=O)[O-])ccnc1C(O)c1cncnn1

| bond | radicals formed | bond dissociation enthalpy (kJ/mol) |
| --- | --- | --- |
| C-N | [CH3] + [NH]c1c([N+](=O)[O-])ccnc1C(O)c1cncnn1 | 313 |
| C-N | C[NH] + O=[N+]([O-])c1[c]c(C(O)c2cncnn2)ncc1 | 436 |
| C-C | CNc1[c]nccc1[N+](=O)[O-] + O[CH]c1cncnn1 | 316 |
| C-O | CNc1c([N+](=O)[O-])ccnc1[CH]c1cncnn1 + [OH] | 335 |
| C-C | CNc1c([N+](=O)[O-])ccnc1[CH]O + [c]1cncnn1 | 346 |
| C-H | [CH2]Nc1c([N+](=O)[O-])ccnc1C(O)c1cncnn1 + [H] | 379 |
| N-H | C[N]c1c([N+](=O)[O-])ccnc1C(O)c1cncnn1 + [H] | 407 |
| C-H | CNc1c([N+](=O)[O-])[c]cnc1C(O)c1cncnn1 + [H] | 484 |
| C-H | CNc1c([N+](=O)[O-])c[c]nc1C(O)c1cncnn1 + [H] | 465 |
| C-H | CNc1c([N+](=O)[O-])ccnc1[C](O)c1cncnn1 + [H] | 318 |
| O-H | CNc1c([N+](=O)[O-])ccnc1C([O])c1cncnn1 + [H] | 472 |
| C-H | CNc1c([N+](=O)[O-])ccnc1C(O)c1[c]ncnn1 + [H] | 448 |
| C-H | CNc1c([N+](=O)[O-])ccnc1C(O)c1cn[c]nn1 + [H] | 464 |

### CNc1c[nH]c(CCl)n1

| bond | radicals formed | bond dissociation enthalpy (kJ/mol) |
| --- | --- | --- |
| C-N | [CH3] + [NH]c1c[nH]c(CCl)n1 | 287 |
| C-N | C[NH] + ClCc1n[c]c[nH]1 | 443 |
| C-C | CNc1c[nH][c]n1 + [CH2]Cl | 448 |
| C-Cl | [CH2]c1nc(NC)c[nH]1 + [Cl] | 291 |
| C-H | [CH2]Nc1c[nH]c(CCl)n1 + [H] | 384 |
| N-H | C[N]c1c[nH]c(CCl)n1 + [H] | 355 |
| C-H | CNc1[c][nH]c(CCl)n1 + [H] | 465 |
| N-H | CNC1=C[N]C(CCl)=N1 + [H] | 337 |
| C-H | CNc1c[nH]c([CH]Cl)n1 + [H] | 354 |